Distorted molecules, computed positions (bohr) and forces (hartree/bohr, ±0.00018). Atoms in the order of the SMILES, hydrogens last

# O=C(NOC(F)(F)F)NB(O)O

Energy above the relaxed shape: 0.0084 hartree

atom x y z Fx Fy Fz
O1 -0.838 3.290 2.543 0.0113 -0.0167 -0.0327
C2 -0.203 1.738 0.875 -0.0194 0.0108 0.0625
N3 0.080 2.561 -1.578 0.0125 0.0373 -0.0041
O4 1.740 1.069 -2.981 0.0023 -0.0121 -0.0104
C5 0.565 0.354 -5.170 -0.0193 -0.0215 0.0050
F6 2.172 -0.990 -6.441 0.0155 -0.0127 -0.0044
F7 -1.510 -1.127 -4.724 0.0190 0.0195 -0.0005
F8 -0.104 2.261 -6.575 -0.0106 0.0142 -0.0017
N9 0.053 -0.755 1.408 0.0109 0.0002 -0.0316
B10 -0.398 -1.949 3.802 -0.0157 0.0076 0.0144
O11 -0.096 -4.476 3.849 0.0089 -0.0027 -0.0188
O12 -1.270 -0.645 5.818 0.0050 0.0175 -0.0027
H13 0.844 4.383 -1.583 -0.0147 -0.0208 0.0017
H14 0.600 -1.882 -0.042 -0.0011 0.0034 0.0033
H15 -0.352 -5.190 5.454 -0.0041 -0.0067 0.0175
H16 -1.324 1.177 5.402 -0.0007 -0.0171 0.0023

# C[S@@](=O)[C@H]1C=C[C@H](C#N)C=C1

Energy above the relaxed shape: 0.3915 hartree

atom x y z Fx Fy Fz
C1 -3.839 -0.881 2.406 0.1077 0.0213 0.0443
S2 -3.047 2.483 3.101 0.0481 -0.0476 -0.0006
O3 -1.814 2.257 5.597 -0.0169 0.0129 0.0283
C4 0.007 2.346 1.195 -0.0405 0.0406 -0.0406
C5 1.868 0.337 1.914 -0.0037 -0.0074 0.0087
C6 2.689 -1.630 0.553 -0.4049 0.3470 -0.1771
C7 1.636 -1.792 -2.748 0.1716 0.2470 0.0937
C8 4.230 -1.548 -4.299 -0.5182 0.0637 0.4909
N9 5.468 -1.827 -5.675 0.4478 -0.0858 -0.4739
C10 -0.138 0.625 -3.114 0.0582 -0.1120 -0.1630
C11 -1.111 2.142 -1.578 -0.0246 0.1307 0.0563
H12 -1.961 -1.995 3.125 -0.0531 0.0249 -0.0232
H13 -5.398 -1.300 3.370 -0.0586 -0.0178 0.0559
H14 -4.409 -1.072 0.614 -0.0048 -0.0109 -0.0772
H15 0.690 4.451 1.593 -0.0076 -0.0475 -0.0108
H16 2.537 0.394 3.847 0.0007 0.0071 0.0023
H17 3.790 -2.589 0.831 0.3738 -0.3311 0.1068
H18 0.652 -3.178 -2.809 -0.1070 -0.1847 -0.0271
H19 -0.424 0.575 -5.531 -0.0050 0.0123 0.0728
H20 -2.378 4.050 -2.464 0.0370 -0.0630 0.0335

# C=C[C@@H](OC/C=C/[C@H]1CO1)[C@@H]1CO1

Energy above the relaxed shape: 0.0132 hartree

atom x y z Fx Fy Fz
C1 2.507 3.781 4.651 -0.0005 0.0001 0.0000
C2 3.187 1.519 3.786 0.0028 -0.0014 0.0008
C3 1.530 -0.092 2.145 0.0979 -0.0546 0.0218
O4 2.751 -0.641 -0.175 0.0030 -0.0014 -0.0022
C5 2.485 1.315 -1.977 -0.0006 -0.0007 0.0001
C6 -0.004 1.272 -3.332 0.0000 0.0000 0.0000
C7 -1.696 -0.581 -3.125 0.0002 0.0004 0.0002
C8 -4.135 -0.564 -4.489 -0.0002 0.0004 0.0001
C9 -6.186 1.160 -3.775 0.0003 0.0003 0.0004
O10 -4.698 1.610 -5.982 0.0001 -0.0001 -0.0001
C11 0.923 -2.555 3.447 0.0015 -0.0014 0.0010
C12 2.132 -4.930 2.734 0.0003 0.0001 -0.0004
O13 -0.422 -4.386 2.005 -0.0002 0.0001 -0.0001
H14 3.744 4.895 5.833 0.0000 0.0000 -0.0002
H15 0.675 4.572 4.200 -0.0002 0.0002 0.0001
H16 5.031 0.742 4.229 -0.0001 0.0003 0.0000
H17 -0.038 0.778 1.831 -0.1038 0.0579 -0.0216
H18 2.773 3.158 -1.081 0.0001 0.0005 0.0002
H19 4.020 1.057 -3.328 0.0000 0.0001 0.0000
H20 -0.398 2.854 -4.573 -0.0001 0.0002 -0.0001
H21 -1.327 -2.193 -1.917 0.0001 -0.0003 0.0002
H22 -4.678 -2.333 -5.371 0.0001 -0.0001 0.0000
H23 -8.131 0.640 -4.133 -0.0003 -0.0001 -0.0001
H24 -5.854 2.472 -2.239 -0.0001 -0.0002 -0.0002
H25 0.242 -2.335 5.369 0.0000 -0.0001 -0.0001
H26 3.467 -4.919 1.188 -0.0003 0.0001 0.0004
H27 2.321 -6.414 4.127 0.0000 -0.0001 0.0001